**Computed heats of reaction (isolated molecules, 298.15 K, ±3 kJ/mol)**

reaction	reaction enthalpy (kJ/mol)	Gibbs energy of reaction (kJ/mol)	log10 K
CCCN=CCCc1ccccc1 + C → CCC + CN=CCCc1ccccc1	21.4	10.5	-1.8
CCCN=CCCc1ccccc1 + O[N+](=O)[O-] → CCCN=CCCc1ccc([N+](=O)[O-])cc1 + O	-128.5	-122.6	21.5
CCCN=CCCc1ccccc1 + C → CC=NCCC + CCc1ccccc1	14.3	-0.1	0.0
CCCN=CCCc1ccccc1 + ClCl → CCCN=CCC(Cl)c1ccccc1 + Cl	-120.6	-120.0	21.0
CCCN=CCCc1ccccc1 + O[N+](=O)[O-] → CCCN=CCCc1cccc([N+](=O)[O-])c1 + O	-133.9	-125.9	22.1
CCCN=CCCc1ccccc1 + ClCl → CCCN=CCCc1ccccc1Cl + Cl	-128.5	-124.4	21.8
CCCN=CCCc1ccccc1 + [H][H] → CCCNCCCc1ccccc1	-78.3	-42.4	7.4
CCCN=CCCc1ccccc1 + ClCl → CCCN=CCCc1cccc(Cl)c1 + Cl	-121.2	-122.1	21.4
O=S(=O)(OCOC(F)(F)F)c1ccccc1 + O → O=S(=O)(O)c1ccccc1 + OCOC(F)(F)F	5.0	-6.3	1.1
O=S(=O)(OCOC(F)(F)F)c1ccccc1 + ClCl → O=S(=O)(OCOC(F)(F)F)c1ccccc1Cl + Cl	-98.0	-94.4	16.5
O=S(=O)(OCOC(F)(F)F)c1ccccc1 + O[N+](=O)[O-] → O=[N+]([O-])c1ccccc1S(=O)(=O)OCOC(F)(F)F + O	-76.7	-69.3	12.1
O=S(=O)(OCOC(F)(F)F)c1ccccc1 + ClCl → O=S(=O)(OC(Cl)OC(F)(F)F)c1ccccc1 + Cl	-103.7	-100.5	17.6
O=S(=O)(OCOC(F)(F)F)c1ccccc1 + O[N+](=O)[O-] → O=[N+]([O-])c1ccc(S(=O)(=O)OCOC(F)(F)F)cc1 + O	-116.2	-109.4	19.2
O=S(=O)(OCOC(F)(F)F)c1ccccc1 + ClCl → O=S(=O)(OCOC(F)(F)F)c1ccc(Cl)cc1 + Cl	-120.0	-117.3	20.5
COC(=O)C1OCC1F + ClCl → COC(=O)C1(Cl)OCC1F + Cl	-124.6	-122.0	21.4
COC(=O)C1OCC1F + O → CO + O=C(O)C1OCC1F	18.9	13.8	-2.4
COC(=O)C1OCC1F + C → CC1OCC1F + COC=O	13.8	5.1	-0.9
COC(=O)C1OCC1F + ClCl → COC(=O)C1OCC1(F)Cl + Cl	-123.0	-120.3	21.1
O=C(O)C(Cc1ccco1)c1ccncc1 + C → CC(=O)O + c1coc(CCc2ccncc2)c1	7.4	-4.2	0.7
O=C(O)C(Cc1ccco1)c1ccncc1 + ClCl → O=C(O)C(Cl)(Cc1ccco1)c1ccncc1 + Cl	-99.0	-94.4	16.5
O=C(O)C(Cc1ccco1)c1ccncc1 + CN → CNC(=O)C(Cc1ccco1)c1ccncc1 + O	-33.1	-30.9	5.4
O=C(O)C(Cc1ccco1)c1ccncc1 + ClCl → O=C(O)C(c1ccncc1)C(Cl)c1ccco1 + Cl	-116.1	-112.7	19.7
O=C(O)C(Cc1ccco1)c1ccncc1 + O[N+](=O)[O-] → O=C(O)C(Cc1ccco1)c1ccncc1[N+](=O)[O-] + O	-108.4	-98.0	17.2
O=C(O)C(Cc1ccco1)c1ccncc1 + ClCl → O=C(O)C(Cc1occc1Cl)c1ccncc1 + Cl	-112.4	-108.7	19.0
O=C(O)C(Cc1ccco1)c1ccncc1 + CO → COC(=O)C(Cc1ccco1)c1ccncc1 + O	-22.6	-17.1	3.0
O=C(O)C(Cc1ccco1)c1ccncc1 + ClCl → O=C(O)C(Cc1cc(Cl)co1)c1ccncc1 + Cl	-108.8	-105.6	18.5
Clc1ccc(Cc2ccccc2)cc1 + C → Cc1ccc(Cl)cc1 + Cc1ccccc1	10.6	-5.2	0.9
Clc1ccc(Cc2ccccc2)cc1 + O[N+](=O)[O-] → O=[N+]([O-])c1ccc(Cc2ccc(Cl)cc2)cc1 + O	-128.5	-121.7	21.3
Clc1ccc(Cc2ccccc2)cc1 + ClCl → Clc1ccc(C(Cl)c2ccccc2)cc1 + Cl	-116.5	-113.6	19.9
Clc1ccc(Cc2ccccc2)cc1 + ClCl → Clc1ccc(Cc2ccc(Cl)cc2)cc1 + Cl	-123.0	-118.5	20.8
Clc1ccc(Cc2ccccc2)cc1 + ClCl → Clc1ccc(Cc2ccccc2Cl)cc1 + Cl	-125.7	-121.8	21.3
Clc1ccc(Cc2ccccc2)cc1 + O[N+](=O)[O-] → O=[N+]([O-])c1ccccc1Cc1ccc(Cl)cc1 + O	-119.3	-110.7	19.4
OCc1ccccc1C(F)(F)F + O[N+](=O)[O-] → O=[N+]([O-])c1ccc(CO)c(C(F)(F)F)c1 + O	-120.6	-115.9	20.3
OCc1ccccc1C(F)(F)F + ClCl → OC(Cl)c1ccccc1C(F)(F)F + Cl	-131.7	-129.1	22.6
OCc1ccccc1C(F)(F)F + ClCl → OCc1cc(Cl)ccc1C(F)(F)F + Cl	-120.4	-118.6	20.8
OCc1ccccc1C(F)(F)F + C → CO + Cc1ccccc1C(F)(F)F	16.7	6.6	-1.2
OCc1ccccc1C(F)(F)F + O[N+](=O)[O-] → O=[N+]([O-])c1cccc(CO)c1C(F)(F)F + O	-83.5	-76.7	13.4
OCc1ccccc1C(F)(F)F + C → Cc1ccccc1CO + FC(F)F	17.8	8.2	-1.4
OCc1ccccc1C(F)(F)F → O=Cc1ccccc1C(F)(F)F + [H][H]	69.0	32.3	-5.7
OCc1ccccc1C(F)(F)F + ClCl → OCc1c(Cl)cccc1C(F)(F)F + Cl	-115.4	-112.4	19.7
CCCC(=O)NCSC + ClCl → CCC(Cl)C(=O)NCSC + Cl	-124.5	-120.5	21.1
CCCC(=O)NCSC + OO → CCCC(=O)NCS(C)=O + O	-222.3	-215.1	37.7
CCCC(=O)NCSC + O → CCCC(=O)O + CSCN	23.6	16.9	-3.0
CCCC(=O)NCSC + ClCl → CCCC(=O)NC(Cl)SC + Cl	-116.4	-113.9	20.0
CCCC(=O)NCSC + C → CCC + CSCNC(C)=O	13.4	3.0	-0.5
COc1cccc(C=CCN(C)C)c1 + O[N+](=O)[O-] → COc1cc(C=CCN(C)C)ccc1[N+](=O)[O-] + O	-105.2	-99.1	17.4
COc1cccc(C=CCN(C)C)c1 + ClCl → COc1cc(C=CCN(C)C)ccc1Cl + Cl	-116.1	-113.1	19.8
COc1cccc(C=CCN(C)C)c1 + BrBr → COc1cccc(C(Br)C(Br)CN(C)C)c1	-109.2	-56.9	10.0
COc1cccc(C=CCN(C)C)c1 + [H][H] → COc1cccc(CCCN(C)C)c1	-112.9	-73.0	12.8
COc1cccc(C=CCN(C)C)c1 + O[N+](=O)[O-] → COc1cccc(C=CCN(C)C)c1[N+](=O)[O-] + O	-92.9	-85.7	15.0
COc1cccc(C=CCN(C)C)c1 + C → C=Cc1cccc(OC)c1 + CCN(C)C	24.3	14.6	-2.6
COc1cccc(C=CCN(C)C)c1 + ClCl → COc1cccc(C=CC(Cl)N(C)C)c1 + Cl	-144.5	-140.7	24.6
COc1cccc(C=CCN(C)C)c1 + C → C=CCN(C)C + COc1cccc(C)c1	31.4	19.0	-3.3
CCc1ccc(C(N)=O)o1 + C → CC + Cc1ccc(C(N)=O)o1	9.9	6.0	-1.0
CCc1ccc(C(N)=O)o1 + ClCl → CCc1oc(C(N)=O)cc1Cl + Cl	-110.8	-108.6	19.0
CCc1ccc(C(N)=O)o1 + ClCl → CCc1cc(Cl)c(C(N)=O)o1 + Cl	-102.4	-100.2	17.6
CCc1ccc(C(N)=O)o1 + ClCl → CC(Cl)c1ccc(C(N)=O)o1 + Cl	-119.5	-115.0	20.2
CCc1ccc(C(N)=O)o1 + O → CCc1ccc(C(=O)O)o1 + N	12.4	15.1	-2.6
CCc1ccc(C(N)=O)o1 + O[N+](=O)[O-] → CCc1cc([N+](=O)[O-])c(C(N)=O)o1 + O	-100.3	-91.0	15.9
CCc1ccc(C(N)=O)o1 + O[N+](=O)[O-] → CCc1oc(C(N)=O)cc1[N+](=O)[O-] + O	-113.9	-107.3	18.8
CCc1ccc(C(N)=O)o1 + ClCl → NC(=O)c1ccc(CCCl)o1 + Cl	-116.5	-114.2	20.0
CC(=O)NCC(F)C(=O)NCF + C → CC(F)C(=O)NCF + CNC(C)=O	17.5	2.5	-0.4
CC(=O)NCC(F)C(=O)NCF + O → CC(=O)NCC(F)C(=O)O + NCF	18.6	13.9	-2.4
CC(=O)NCC(F)C(=O)NCF + O → CC(=O)O + NCC(F)C(=O)NCF	22.7	15.9	-2.8
CC(=O)NCC(F)C(=O)NCF + ClCl → CC(=O)NC(Cl)C(F)C(=O)NCF + Cl	-125.6	-121.8	21.3
CC(=O)NCC(F)C(=O)NCF + ClCl → CC(=O)NCC(F)(Cl)C(=O)NCF + Cl	-118.0	-114.6	20.1
CC(=O)OC1CCCC(N)C1 + ClCl → CC(=O)OC1(Cl)CCCC(N)C1 + Cl	-122.0	-116.8	20.5
CC(=O)OC1CCCC(N)C1 + ClCl → CC(=O)OC1CCCC(N)C1Cl + Cl	-131.0	-127.9	22.4
CC(=O)OC1CCCC(N)C1 + C → CC + NC1CCCC(OC=O)C1	41.2	40.4	-7.1
CC(=O)OC1CCCC(N)C1 + O → CC(=O)O + NC1CCCC(O)C1	11.0	9.0	-1.6
N#Cc1nnc(S)c(CN)c1F + O → NCc1c(S)nnc(C(N)=O)c1F	-97.2	-49.7	8.7
N#Cc1nnc(S)c(CN)c1F + C → CN + Cc1c(S)nnc(C#N)c1F	11.6	2.9	-0.5
N#Cc1nnc(S)c(CN)c1F + C → C#N + Cc1nnc(S)c(CN)c1F	-0.1	-3.0	0.5
N#Cc1nnc(S)c(CN)c1F + ClCl → N#Cc1nnc(S)c(C(N)Cl)c1F + Cl	-126.5	-122.6	21.5